## Conformers of O=C1CC[C@@H](Br)C[C@@H]1O, computed (gas phase, atoms numbered as in the SMILES, hydrogens last, ±0.1 kcal/mol)

conformer  shape                                               ΔE (kcal/mol)
1          C7-C8-O9-H18 -126°; hydrogen bond O9-H···O1 2.03 Å  0.00
2          C7-C8-O9-H18 170°                                   4.21
3          C7-C8-O9-H18 -132°; hydrogen bond O9-H···O1 2.06 Å  4.84
4          C7-C8-O9-H18 -43°                                   7.46
5          C7-C8-O9-H18 180°                                   7.54